Dog cut from silicon carbide, C26H66Si29, heated, 1.5 ps at each temperature, calculated

temperature (K)  bonds left from before heating  pieces  outcome
300              100%                            1       holds its shape
700              100%                            1       holds its shape
1100             100%                            1       holds its shape
1600             100%                            1       holds its shape
2200             100%                            1       holds its shape

Octopus cut from silicon, H80Si75, heated, 1.5 ps at each temperature

| temperature (K) | bonds left from before heating | pieces | outcome |
| --- | --- | --- | --- |
| 300 | 100% | 1 | holds its shape |
| 700 | 100% | 1 | holds its shape |
| 1100 | 100% | 1 | holds its shape |
| 1600 | 100% | 1 | holds its shape |
| 2200 | 100% | 1 | holds its shape |

Spider cut from silver chloride, Ag21Cl21

Root-mean-square spreads of the atoms along three axes (Å): as cut 5.0 × 3.9 × 1.9, relaxed 3.7 × 3.1 × 1.7

Energy released: 24.9 eV, ±2%